# Bond dissociation enthalpy by substituent, calculated (isolated molecules, 298.15 K, machine-learned potential, ±0.5 kcal/mol)

substituent	molecule	product	bond dissociation enthalpy (kcal/mol)
vinyl	C=CCSCc1ccccc1	C=C[CH]SCc1ccccc1 + [H]	83.3
formyl	O=CCSCc1ccccc1	O=C[CH]SCc1ccccc1 + [H]	84.6
ethynyl	C#CCSCc1ccccc1	C#C[CH]SCc1ccccc1 + [H]	85.2
cyano	N#CCSCc1ccccc1	N#C[CH]SCc1ccccc1 + [H]	86.1
phenyl	c1ccc(CSCc2ccccc2)cc1	[CH](SCc1ccccc1)c1ccccc1 + [H]	87.0
dimethylamino	CN(C)CSCc1ccccc1	CN(C)[CH]SCc1ccccc1 + [H]	88.9
amino	NCSCc1ccccc1	N[CH]SCc1ccccc1 + [H]	89.6
carbamoyl	NC(=O)CSCc1ccccc1	NC(=O)[CH]SCc1ccccc1 + [H]	90.2
nitro	O=[N+]([O-])CSCc1ccccc1	O=[N+]([O-])[CH]SCc1ccccc1 + [H]	91.3
hydroxy	OCSCc1ccccc1	O[CH]SCc1ccccc1 + [H]	92.4
cyclopropyl	c1ccc(CSCC2CC2)cc1	[CH](SCc1ccccc1)C1CC1 + [H]	92.8
methyl	CCSCc1ccccc1	C[CH]SCc1ccccc1 + [H]	93.5
tert-butyl	CC(C)(C)CSCc1ccccc1	CC(C)(C)[CH]SCc1ccccc1 + [H]	93.6
oxiranyl	c1ccc(CSCC2CO2)cc1	[CH](SCc1ccccc1)C1CO1 + [H]	93.7
benzyl	c1ccc(CCSCc2ccccc2)cc1	[CH](Cc1ccccc1)SCc1ccccc1 + [H]	93.8
ethyl	CCCSCc1ccccc1	CC[CH]SCc1ccccc1 + [H]	93.9
isopropyl	CC(C)CSCc1ccccc1	CC(C)[CH]SCc1ccccc1 + [H]	94.1
H	CSCc1ccccc1	[CH2]SCc1ccccc1 + [H]	94.2
trifluoromethyl	FC(F)(F)CSCc1ccccc1	FC(F)(F)[CH]SCc1ccccc1 + [H]	95.4
acetoxy	CC(=O)OCSCc1ccccc1	CC(=O)O[CH]SCc1ccccc1 + [H]	95.6